**Conformers (calculated, isolated molecules, atoms numbered as in the SMILES, hydrogens last, machine-learned potential, ±0.004 eV)**

**N[C@@]1(C(=O)Nc2nn[nH]n2)COCS1**

conformer	shape	energy above the lowest (eV)
1	H15-N1-C2-C3 154°; N1-C2-C3-O4 -23°; C2-C3-N5-C6 175°; C3-N5-C6-N7 -167°; hydrogen bond N5-H···O12 2.07 Å	0.000
2	H15-N1-C2-C3 165°; N1-C2-C3-O4 154°; C2-C3-N5-C6 -177°; C3-N5-C6-N7 -180°	0.064
3	H15-N1-C2-C3 -159°; N1-C2-C3-O4 -178°; C2-C3-N5-C6 176°; C3-N5-C6-N7 -173°; hydrogen bond N5-H···N1 2.08 Å	0.076
4	H15-N1-C2-C3 -159°; N1-C2-C3-O4 178°; C2-C3-N5-C6 176°; C3-N5-C6-N7 38°; hydrogen bond N5-H···N1 2.08 Å	0.148

**N[C@@]1(C(=O)O)C[C@H](F)c2cc(C(=O)O)cnc21**

conformer	shape	energy above the lowest (eV)
1	H18-N1-C2-C3 67°; N1-C2-C3-O4 9°; C2-C3-O5-H20 180°; C10-C11-C12-O13 0°; C11-C12-O14-H25 -180°	0.000
2	H18-N1-C2-C3 -53°; N1-C2-C3-O4 87°; C2-C3-O5-H20 -11°; C10-C11-C12-O13 179°; C11-C12-O14-H25 180°; hydrogen bond O5-H···N16 1.85 Å	0.006
3	H18-N1-C2-C3 -57°; N1-C2-C3-O4 170°; C2-C3-O5-H20 -177°; C10-C11-C12-O13 1°; C11-C12-O14-H25 -180°	0.057
4	H18-N1-C2-C3 61°; N1-C2-C3-O4 170°; C2-C3-O5-H20 -177°; C10-C11-C12-O13 180°; C11-C12-O14-H25 -180°	0.060
5	H18-N1-C2-C3 -160°; N1-C2-C3-O4 -159°; C2-C3-O5-H20 -7°; C10-C11-C12-O13 1°; C11-C12-O14-H25 179°; hydrogen bond O5-H···N1 1.93 Å	0.064